**Bonds broken and formed (computed, gas phase, 298.15 K, bond dissociation enthalpies in kcal/mol, ±0.5 kcal/mol)**

CS(=O)(=O)NCN + S (hydrogen sulfide) → CS(=O)(=O)NCS + N (ammonia): ΔH -1.4 kcal/mol
  broken: C-N in CS(=O)(=O)NCN 85.4, S-H in S (hydrogen sulfide) 90.9
  formed: C-S in CS(=O)(=O)NCS 70.5, N-H in N (ammonia) 107.2

CSCNS(=O)(=O)CC(C)(C)C + N (ammonia) → CSN + CNS(=O)(=O)CC(C)(C)C: ΔH 13.7 kcal/mol
  broken: S-C in CSCNS(=O)(=O)CC(C)(C)C 68.9, N-H in N (ammonia) 107.2
  formed: S-N in CSN 67.1, C-H in CNS(=O)(=O)CC(C)(C)C 95.3